**Conformers of CO/C=C\[C@@H](N)C=O (calculated, gas phase, atoms numbered as in the SMILES, hydrogens last, from a machine-learned potential, ±0.1 kcal/mol)**

conformer: shape | ΔE (kcal/mol)
- 1: C1-O2-C3-C4 -164°; C3-C4-C5-N6 148°; C4-C5-N6-H15 151°; C4-C5-C7-O8 -135° | 0.00
- 2: C1-O2-C3-C4 -165°; C3-C4-C5-N6 130°; C4-C5-N6-H15 92°; C4-C5-C7-O8 -111° | 0.28
- 3: C1-O2-C3-C4 -164°; C3-C4-C5-N6 152°; C4-C5-N6-H15 -179°; C4-C5-C7-O8 -121° | 0.31
- 4: C1-O2-C3-C4 -162°; C3-C4-C5-N6 -87°; C4-C5-N6-H15 54°; C4-C5-C7-O8 -141° | 0.72
- 5: C1-O2-C3-C4 -171°; C3-C4-C5-N6 -89°; C4-C5-N6-H15 55°; C4-C5-C7-O8 -140° | 0.76